Bonds broken and formed (computed, gas phase, 298.15 K, bond dissociation enthalpies in kJ/mol, ±2 kJ/mol):

CC(C)c1nc(O)cs1 + chlorine (ClCl) → CC(C)(Cl)c1nc(O)cs1 + hydrogen chloride (Cl)
Broken: C-H in CC(C)c1nc(O)cs1 340.2, Cl-Cl in chlorine (ClCl) 242.0
Formed: C-Cl in CC(C)(Cl)c1nc(O)cs1 275.9, H-Cl in hydrogen chloride (Cl) 431.1
ΔH = 582.2 - 707.0 = -124.8 kJ/mol